## Calculated electron affinities of radicals (isolated molecules, 298.15 K, machine-learned potential, ±0.019 eV)

radical: anion, electron affinity (eV)
- [C]#CCCC(=C)O: [C-]#CCCC(=C)O, 3.487
- C#CCCC(=C)[O]: C#CCCC(=C)[O-], 2.034
- C=C[N]C(C=C)CCl: C=C[N-]C(C=C)CCl, 1.745